Conformers, calculated (gas phase, atoms numbered as in the SMILES, hydrogens last, from a machine-learned potential, ±0.004 eV)

**CC(=O)C[C@H]1CCC=C[C@@H]1Cl**

conformer,shape,relative energy (eV)
1,C1-C2-C4-C5 -175°; C2-C4-C5-C6 72°,0.000
2,C1-C2-C4-C5 -178°; C2-C4-C5-C6 -64°,0.027
3,C1-C2-C4-C5 87°; C2-C4-C5-C6 72°,0.041
4,C1-C2-C4-C5 -178°; C2-C4-C5-C6 165°,0.044
5,C1-C2-C4-C5 64°; C2-C4-C5-C6 65°,0.047

**CC(=O)C[C@H]1CCC=C[C@@H]1F**

conformer,shape,relative energy (eV)
1,C1-C2-C4-C5 -177°; C2-C4-C5-C6 73°,0.000
2,C1-C2-C4-C5 86°; C2-C4-C5-C6 69°,0.039
3,C1-C2-C4-C5 -178°; C2-C4-C5-C6 -62°,0.041
4,C1-C2-C4-C5 -169°; C2-C4-C5-C6 67°,0.063
5,C1-C2-C4-C5 121°; C2-C4-C5-C6 164°,0.066

**CC(=O)C[C@H]1CCC=C[C@H]1[SiH3]**

conformer,shape,relative energy (eV)
1,C1-C2-C4-C5 165°; C2-C4-C5-C6 176°,0.000
2,C1-C2-C4-C5 -171°; C2-C4-C5-C6 72°,0.023
3,C1-C2-C4-C5 85°; C2-C4-C5-C6 70°,0.066
4,C1-C2-C4-C5 169°; C2-C4-C5-C6 154°,0.070

**CC(=O)C[C@H]1CCC=C[C@@H]1[SiH3]**

conformer,shape,relative energy (eV)
1,C1-C2-C4-C5 176°; C2-C4-C5-C6 165°,0.000
2,C1-C2-C4-C5 -169°; C2-C4-C5-C6 71°,0.019
3,C1-C2-C4-C5 -169°; C2-C4-C5-C6 65°,0.027
4,C1-C2-C4-C5 -89°; C2-C4-C5-C6 166°,0.042
5,C1-C2-C4-C5 163°; C2-C4-C5-C6 152°,0.053

**CC(=O)C[C@H]1CCC=C[C@@H]1c1ccc(C#N)cc1**

conformer,shape,relative energy (eV)
1,C1-C2-C4-C5 178°; C2-C4-C5-C6 165°; C9-C10-C11-C12 159°,0.000
2,C1-C2-C4-C5 -169°; C2-C4-C5-C6 71°; C9-C10-C11-C12 -54°,0.014
3,C1-C2-C4-C5 179°; C2-C4-C5-C6 -65°; C9-C10-C11-C12 132°,0.040
4,C1-C2-C4-C5 84°; C2-C4-C5-C6 69°; C9-C10-C11-C12 130°,0.058

**CC(=O)C[C@H]1CCC=C[C@H]1c1ccc(Cl)cc1**

conformer,shape,relative energy (eV)
1,C1-C2-C4-C5 165°; C2-C4-C5-C6 174°; C9-C10-C11-C12 -137°,0.000
2,C1-C2-C4-C5 -167°; C2-C4-C5-C6 70°; C9-C10-C11-C12 41°,0.053
3,C1-C2-C4-C5 159°; C2-C4-C5-C6 149°; C9-C10-C11-C12 -154°,0.063
4,C1-C2-C4-C5 -168°; C2-C4-C5-C6 65°; C9-C10-C11-C12 -154°,0.078